## Binding of pairs of molecules (calculated, gas phase, best geometry found, against the relaxed molecules far apart, ±0.4 kJ/mol)

| pair | interaction energy (kJ/mol) | closest contact |
| --- | --- | --- |
| C[NH3+] with NN | -101.7 | H···N 1.71 Å |

14
C[NH3+] and NN, interaction energy -101.7 kJ/mol
C 1.632 -0.648 0.480
N 0.479 -1.231 -0.266
H 1.701 0.399 0.210
H 2.540 -1.176 0.215
H 1.437 -0.751 1.542
H -0.407 -0.675 -0.048
H 0.333 -2.206 -0.022
H 0.644 -1.187 -1.268
N -0.823 1.546 -0.586
N -1.487 0.602 0.284
H -1.091 1.314 -1.534
H -1.169 2.485 -0.420
H -1.292 0.898 1.233
H -2.497 0.629 0.179